# Fish of single atoms of Be and O, Be7O8, calculated

Start (Å):
O (4.95, 0.02, -0.01); O (3.58, 0.83, -0.00); Be (1.76, 1.54, -0.12); O (0.29, 2.39, -0.03); Be (-1.06, 1.49, -0.06); O (-2.27, 0.46, -0.07); O (-3.80, -0.64, -0.06); Be (-4.96, -1.87, -0.00); O (-4.96, 0.00, 0.08); O (-5.01, 1.78, 0.17); O (-3.73, 0.87, 0.00); Be (-1.11, -1.59, 0.02); Be (0.30, -2.39, 0.08); Be (1.90, -1.49, 0.04); Be (3.44, -0.73, -0.14)

Relaxed: Be7O6 and O2 (oxygen)
Energy released: 634 kcal/mol, ±2%

Relaxed positions (Å):
O 2.81 1.72 -0.70
O 2.59 2.05 0.82
Be 1.33 1.84 -0.14
O 0.00 1.29 -0.23
Be 0.04 -0.12 0.07
O -0.95 -1.38 0.12
O -3.63 -2.36 -0.46
Be -4.94 -1.59 -0.02
O -3.72 -0.76 -0.57
O -4.29 2.14 -0.12
O -3.08 2.04 -0.17
Be -2.38 -1.46 -0.21
Be 0.30 -2.13 0.50
Be 2.14 -1.22 0.63
Be 3.08 0.59 0.39

Heated to 2200 K, 1.5 ps at each temperature: Be5O5, Be2O and O2 (oxygen)

---

# Star of single atoms of B, B20

Start (Å):
B (-0.49, 4.24, -0.03); B (-0.98, 2.63, 0.08); B (-1.55, 1.03, -0.16); B (-2.02, -0.50, 0.03); B (-2.54, -2.14, 0.02); B (-3.10, -3.76, -0.08); B (-1.51, -3.41, 0.01); B (-0.27, -2.39, 0.02); B (1.12, -1.34, 0.08); B (2.62, -0.47, -0.10); B (3.89, 0.62, 0.00); B (5.20, 1.59, 0.03); B (2.58, 1.73, -0.02); B (0.84, 1.83, -0.00); B (-2.42, 1.73, -0.02); B (-4.16, 1.80, -0.13); B (-3.90, 0.65, -0.12); B (1.55, -3.29, -0.00); B (2.88, -4.28, -0.05); B (2.58, -2.12, 0.11)

Relaxed: B20
Energy released: 2747 kJ/mol, ±2%

Relaxed positions (Å):
B 1.14 2.56 0.07
B -0.47 2.88 0.08
B -1.58 1.54 0.05
B -2.58 -0.78 -0.04
B -1.81 -2.15 -0.10
B -2.51 -3.70 -0.17
B -0.95 -3.58 -0.13
B -0.19 -2.14 -0.10
B 1.43 -1.94 -0.08
B 2.51 -0.61 -0.02
B 3.25 0.78 -0.01
B 2.67 2.20 0.05
B 1.61 0.85 0.03
B 0.02 1.28 0.05
B -1.99 3.22 0.09
B -3.17 2.21 0.06
B -3.12 0.68 0.01
B 0.73 -3.58 -0.11
B 2.28 -3.43 -0.07
B 3.05 -2.11 -0.01

---

# Tree of single atoms of C and H, C4H8

Start (Å):
H (-0.02, -0.03, -0.03); H (0.02, 0.94, -0.06); C (-0.01, 2.05, 0.01); C (0.06, 2.97, 0.03); C (0.01, 3.90, -0.02); H (-0.14, 4.82, 0.01); C (-1.99, 2.12, 0.03); H (-0.99, 1.82, 0.01); H (1.04, 1.78, 0.02); H (2.13, 2.17, 0.09); H (-1.35, 3.78, -0.16); H (1.35, 3.84, 0.01)

Relaxed: C4H4 and 2 H2 (hydrogen)
Energy released: 930 kcal/mol, ±2%

---

# Wheel of single atoms of C and N, C13N14

Start (Å):
N 3.68 0.01 -0.07
C 3.43 1.37 0.05
N 2.85 2.25 -0.10
C 1.91 3.22 0.00
N 0.66 3.59 0.02
C -0.55 3.56 -0.07
N -1.87 3.17 0.06
C -2.85 2.38 -0.04
N -3.42 1.19 -0.03
C -3.62 0.02 -0.00
N -3.42 -1.28 0.00
C -2.80 -2.27 0.16
N -1.84 -3.34 -0.05
C -0.64 -3.52 0.08
N 0.59 -3.65 -0.05
C 1.75 -3.14 -0.05
N 2.79 -2.23 0.08
C 3.40 -1.15 -0.05
N -2.42 -0.01 -0.08
C -1.17 0.04 0.04
N 0.06 0.06 0.01
C 1.12 0.02 -0.01
N 2.48 0.06 0.01
C -0.05 -2.61 0.04
N 0.06 -1.26 -0.08
C -0.03 1.21 0.01
N -0.03 2.48 0.05

Relaxed: C6N7, C3N3 and 2 C2N2
Energy released: 1763 kcal/mol, ±2%

Heated to 2200 K, 1.5 ps at each temperature: C4N4, C3N3, C2N3 and 2 C2N2